Bond dissociation enthalpies (computed, isolated molecules, 298.15 K, machine-learned potential, ±2 kJ/mol)

C=Cc1ccc(O)nc1:

| bond | radicals formed | bond dissociation enthalpy (kJ/mol) |
| --- | --- | --- |
| C-C | [CH]=C + Oc1cc[c]cn1 | 493.4 |
| C-O | C=Cc1cc[c]nc1 + [OH] | 482.6 |
| C-H | [CH]=Cc1ccc(O)nc1 + [H] | 464.4 |
| C-H | C=[C]c1ccc(O)nc1 + [H] | 436.2 |
| C-H | C=Cc1[c]cc(O)nc1 + [H] | 469.2 |
| C-H | C=Cc1c[c]c(O)nc1 + [H] | 479.7 |
| O-H | C=Cc1ccc([O])nc1 + [H] | 388.7 |
| C-H | C=Cc1[c]nc(O)cc1 + [H] | 454.4 |

CCc1ccc(C)cn1:

| bond | radicals formed | bond dissociation enthalpy (kJ/mol) |
| --- | --- | --- |
| C-C | [CH3] + [CH2]c1ccc(C)cn1 | 328.8 |
| C-C | [CH2]C + Cc1cc[c]nc1 | 413.3 |
| C-C | CCc1cc[c]cn1 + [CH3] | 435.1 |
| C-H | [CH2]Cc1ccc(C)cn1 + [H] | 425.8 |
| C-H | C[CH]c1ccc(C)cn1 + [H] | 365.3 |
| C-H | CCc1[c]cc(C)cn1 + [H] | 470.3 |
| C-H | CCc1c[c]c(C)cn1 + [H] | 466.3 |
| C-H | [CH2]c1ccc(CC)nc1 + [H] | 375.0 |
| C-H | CCc1ccc(C)[c]n1 + [H] | 445.3 |

CCc1ccc(N)cn1:

| bond | radicals formed | bond dissociation enthalpy (kJ/mol) |
| --- | --- | --- |
| C-C | [CH3] + [CH2]c1ccc(N)cn1 | 324.5 |
| C-C | [CH2]C + Nc1cc[c]nc1 | 415.8 |
| C-N | CCc1cc[c]cn1 + [NH2] | 434.9 |
| C-H | [CH2]Cc1ccc(N)cn1 + [H] | 426.5 |
| C-H | C[CH]c1ccc(N)cn1 + [H] | 362.9 |
| C-H | CCc1[c]cc(N)cn1 + [H] | 470.0 |
| C-H | CCc1c[c]c(N)cn1 + [H] | 470.0 |
| N-H | CCc1ccc([NH])cn1 + [H] | 376.9 |
| C-H | CCc1ccc(N)[c]n1 + [H] | 443.3 |

CCc1ccc(O)cn1:

| bond | radicals formed | bond dissociation enthalpy (kJ/mol) |
| --- | --- | --- |
| C-C | [CH3] + [CH2]c1ccc(O)cn1 | 327.7 |
| C-C | [CH2]C + Oc1cc[c]nc1 | 416.6 |
| C-O | CCc1cc[c]cn1 + [OH] | 464.8 |
| C-H | [CH2]Cc1ccc(O)cn1 + [H] | 428.2 |
| C-H | C[CH]c1ccc(O)cn1 + [H] | 367.0 |
| C-H | CCc1[c]cc(O)cn1 + [H] | 470.6 |
| C-H | CCc1c[c]c(O)cn1 + [H] | 472.0 |
| O-H | CCc1ccc([O])cn1 + [H] | 363.1 |
| C-H | CCc1ccc(O)[c]n1 + [H] | 441.9 |

CCc1ccc(O)nc1:

| bond | radicals formed | bond dissociation enthalpy (kJ/mol) |
| --- | --- | --- |
| C-C | [CH3] + [CH2]c1ccc(O)nc1 | 325.1 |
| C-C | [CH2]C + Oc1cc[c]cn1 | 435.0 |
| C-O | CCc1cc[c]nc1 + [OH] | 480.0 |
| C-H | [CH2]Cc1ccc(O)nc1 + [H] | 425.0 |
| C-H | C[CH]c1ccc(O)nc1 + [H] | 366.7 |
| C-H | CCc1[c]cc(O)nc1 + [H] | 469.5 |
| C-H | CCc1c[c]c(O)nc1 + [H] | 479.0 |
| O-H | CCc1ccc([O])nc1 + [H] | 398.1 |
| C-H | CCc1[c]nc(O)cc1 + [H] | 453.1 |

CCc1ccc(S)nc1:

| bond | radicals formed | bond dissociation enthalpy (kJ/mol) |
| --- | --- | --- |
| C-C | [CH3] + [CH2]c1ccc(S)nc1 | 322.9 |
| C-C | [CH2]C + Sc1cc[c]cn1 | 434.0 |
| C-S | CCc1cc[c]nc1 + [SH] | 355.8 |
| C-H | [CH2]Cc1ccc(S)nc1 + [H] | 425.3 |
| C-H | C[CH]c1ccc(S)nc1 + [H] | 363.7 |
| C-H | CCc1[c]cc(S)nc1 + [H] | 468.3 |
| C-H | CCc1c[c]c(S)nc1 + [H] | 473.9 |
| S-H | CCc1ccc([S])nc1 + [H] | 357.0 |
| C-H | CCc1[c]nc(S)cc1 + [H] | 449.8 |

COc1ccc(C)cn1:

| bond | radicals formed | bond dissociation enthalpy (kJ/mol) |
| --- | --- | --- |
| C-O | [CH3] + Cc1ccc([O])nc1 | 300.1 |
| C-O | C[O] + Cc1cc[c]nc1 | 435.9 |
| C-C | COc1cc[c]cn1 + [CH3] | 439.0 |
| C-H | [CH2]Oc1ccc(C)cn1 + [H] | 411.0 |
| C-H | COc1[c]cc(C)cn1 + [H] | 478.2 |
| C-H | COc1c[c]c(C)cn1 + [H] | 468.8 |
| C-H | [CH2]c1ccc(OC)nc1 + [H] | 375.1 |
| C-H | COc1ccc(C)[c]n1 + [H] | 451.6 |